**Computed conformers (gas phase, atoms numbered as in the SMILES, hydrogens last, machine-learned potential, ±0.1 kcal/mol)**

COc1cccc(C(=O)OCF)c1

{"conformer": "1", "shape": "C1-O2-C3-C4 179°; C6-C7-C8-O9 178°; C7-C8-O10-C11 178°; C8-O10-C11-F12 -85°", "relative_energy_kcal_per_mol": 0.00}
{"conformer": "2", "shape": "C1-O2-C3-C4 -179°; C6-C7-C8-O9 2°; C7-C8-O10-C11 -178°; C8-O10-C11-F12 85°", "relative_energy_kcal_per_mol": 0.35}
{"conformer": "3", "shape": "C1-O2-C3-C4 1°; C6-C7-C8-O9 -3°; C7-C8-O10-C11 177°; C8-O10-C11-F12 -84°", "relative_energy_kcal_per_mol": 0.71}
{"conformer": "4", "shape": "C1-O2-C3-C4 180°; C6-C7-C8-O9 180°; C7-C8-O10-C11 180°; C8-O10-C11-F12 -180°", "relative_energy_kcal_per_mol": 1.33}
{"conformer": "5", "shape": "C1-O2-C3-C4 -179°; C6-C7-C8-O9 0°; C7-C8-O10-C11 180°; C8-O10-C11-F12 -179°", "relative_energy_kcal_per_mol": 1.53}

C[Si](C)(CCN[C@H]1N[C@H]2CCS[C@H]2S1)[C@@]12NCN[C@@H]1CO2

{"conformer": "1", "shape": "C1-Si2-C4-C5 173°; Si2-C4-C5-N6 46°; C4-C5-N6-C7 180°; C5-N6-C7-N8 172°; C1-Si2-C15-N16 -138°; hydrogen bond N6-H···O21 2.19 Å", "relative_energy_kcal_per_mol": 0.00}
{"conformer": "2", "shape": "C1-Si2-C4-C5 79°; Si2-C4-C5-N6 -59°; C4-C5-N6-C7 -178°; C5-N6-C7-N8 -73°; C1-Si2-C15-N16 -174°", "relative_energy_kcal_per_mol": 1.57}
{"conformer": "3", "shape": "C1-Si2-C4-C5 -59°; Si2-C4-C5-N6 178°; C4-C5-N6-C7 66°; C5-N6-C7-N8 -86°; C1-Si2-C15-N16 -174°", "relative_energy_kcal_per_mol": 2.29}
{"conformer": "4", "shape": "C1-Si2-C4-C5 31°; Si2-C4-C5-N6 66°; C4-C5-N6-C7 -179°; C5-N6-C7-N8 179°; C1-Si2-C15-N16 -65°; hydrogen bond N6-H···N16 2.28 Å", "relative_energy_kcal_per_mol": 3.68}
{"conformer": "5", "shape": "C1-Si2-C4-C5 -80°; Si2-C4-C5-N6 68°; C4-C5-N6-C7 -174°; C5-N6-C7-N8 64°; C1-Si2-C15-N16 59°", "relative_energy_kcal_per_mol": 4.54}

O=C(O)c1cc(C(F)(F)F)ccn1

{"conformer": "1", "shape": "O1-C2-O3-H14 180°; O1-C2-C4-C5 0°; C5-C6-C7-F8 -86°; hydrogen bond O3-H···N13 2.00 Å", "relative_energy_kcal_per_mol": 0.00}
{"conformer": "2", "shape": "O1-C2-O3-H14 0°; O1-C2-C4-C5 0°; C5-C6-C7-F8 -84°", "relative_energy_kcal_per_mol": 3.00}
{"conformer": "3", "shape": "O1-C2-O3-H14 0°; O1-C2-C4-C5 180°; C5-C6-C7-F8 -82°", "relative_energy_kcal_per_mol": 4.24}